# Torsional energies, calculated (gas phase, the rest relaxed at each angle, atoms numbered as in the SMILES, hydrogens last, ±0.4 kJ/mol)

## C#CC[C@@H](C)C#N

C2-C3-C4-C5 angle (degrees),torsional energy (kJ/mol)
0,19.8
60,0.0
120,15.8
180,3.5
240,22.8
300,2.8

## c1cc([C@@H]2CS2)ccn1

C2-C3-C4-C5 angle (degrees),torsional energy (kJ/mol)
0,5.4
60,1.2
120,7.4
180,5.3
240,1.0
300,7.5

## C=C(C)/C(C)=N/O

C1-C2-C4-C5 angle (degrees),torsional energy (kJ/mol)
0,0.0
60,18.0
120,15.6
180,18.3
240,15.6
300,18.0